Calculated electron affinities of radicals (isolated molecules, 298.15 K, ±2 kJ/mol):

radical,anion,electron affinity (kJ/mol)
COCc1ccc2c(n1)NCCCC2NCC(=NO)N[NH],COCc1ccc2c(n1)NCCCC2NCC(=NO)N[NH-],80.4
CC#CC1C[CH]C(=O)N1,CC#CC1C[CH-]C(=O)N1,150.7
COCc1ccc2c(n1)NCCCC2NCC([N]N)=NO,COCc1ccc2c(n1)NCCCC2NCC(=NO)[N-]N,156.8
COCc1ccc2c(n1)NCCCC2[N]CC(=NO)NN,COCc1ccc2c(n1)NCCCC2[N-]CC(=NO)NN,182.5
COCc1ccc2c(n1)NCCCC2NCC(=N[O])NN,COCc1ccc2c(n1)NCCCC2NCC(=N[O-])NN,183.4
COCc1ccc2c(n1)[N]CCCC2NCC(=NO)NN,COCc1ccc2c(n1)[N-]CCCC2NCC(=NO)NN,229.3
NC(=O)CS(=O)(=O)N[CH]C=O,NC(=O)CS(=O)(=O)N[CH-]C=O,259.6
CC#CC1CCC(=O)[N]1,CC#CC1CCC(=O)[N-]1,268.6
NC(=O)[CH]S(=O)(=O)NCC=O,NC(=O)[CH-]S(=O)(=O)NCC=O,306.6
NC(=O)CS(=O)(=O)[N]CC=O,NC(=O)CS(=O)(=O)[N-]CC=O,355.1
[NH]C(=O)CS(=O)(=O)NCC=O,[NH-]C(=O)CS(=O)(=O)NCC=O,383.1